## Heats of reaction (calculated, isolated molecules, 298.15 K, ±0.7 kcal/mol)

| reaction | ΔH (kcal/mol) |
| --- | --- |
| CC(C)c1cccc(S(=O)(=O)NCBr)c1 + hydrogen chloride (Cl) → CC(C)c1cccc(S(=O)(=O)NCCl)c1 + hydrogen bromide (Br) | -1.0 |
| CC(C)c1cccc(S(=O)(=O)NCBr)c1 + chlorine (ClCl) → CC(CCl)c1cccc(S(=O)(=O)NCBr)c1 + hydrogen chloride (Cl) | -28.1 |
| CC(C)c1cccc(S(=O)(=O)NCBr)c1 + chlorine (ClCl) → CC(C)c1ccc(Cl)c(S(=O)(=O)NCBr)c1 + hydrogen chloride (Cl) | -30.1 |
| CC(C)c1cccc(S(=O)(=O)NCBr)c1 + chlorine (ClCl) → CC(C)c1cccc(S(=O)(=O)NCBr)c1Cl + hydrogen chloride (Cl) | -25.4 |
| COC(=O)c1csc(OC)n1 + nitric acid (O[N+](=O)[O-]) → COC(=O)c1nc(OC)sc1[N+](=O)[O-] + water (O) | -19.4 |
| COC(=O)c1csc(OC)n1 + chlorine (ClCl) → COc1nc(C(=O)OCCl)cs1 + hydrogen chloride (Cl) | -28.1 |
| COC(=O)c1csc(OC)n1 + chlorine (ClCl) → COC(=O)c1nc(OC)sc1Cl + hydrogen chloride (Cl) | -22.1 |
| COC(=O)c1csc(OC)n1 + chlorine (ClCl) → COC(=O)c1csc(OCCl)n1 + hydrogen chloride (Cl) | -28.0 |
| NC(=O)c1c[nH]c(CO)n1 + chlorine (ClCl) → NC(=O)c1nc(CO)[nH]c1Cl + hydrogen chloride (Cl) | -24.2 |
| NC(=O)c1c[nH]c(CO)n1 + water (O) → ammonia (N) + O=C(O)c1c[nH]c(CO)n1 | 3.3 |
| NC(=O)c1c[nH]c(CO)n1 + nitric acid (O[N+](=O)[O-]) → NC(=O)c1nc(CO)[nH]c1[N+](=O)[O-] + water (O) | -20.5 |
| NC(=O)c1c[nH]c(CO)n1 → NC(=O)c1c[nH]c(C=O)n1 + hydrogen ([H][H]) | 14.9 |
| CS(=O)(=O)C=CC=NC(F)F + methane (C) → C=CS(C)(=O)=O + CC=NC(F)F | 4.6 |
| CS(=O)(=O)C=CC=NC(F)F + water (O) → CS(=O)(=O)C(O)CC=NC(F)F | -12.9 |
| CS(=O)(=O)C=CC=NC(F)F + methane (C) → C=NC(F)F + CC=CS(C)(=O)=O | 7.3 |
| CS(=O)(=O)C=CC=NC(F)F + hydrogen chloride (Cl) → CS(=O)(=O)C(Cl)CC=NC(F)F | -12.8 |
| CC(=O)CC=CC(O)Cc1ccccc1 + hydrogen bromide (Br) → CC(=O)CC(Br)CC(O)Cc1ccccc1 | -17.9 |
| CC(=O)CC=CC(O)Cc1ccccc1 + water (O) → CC(=O)CCC(O)C(O)Cc1ccccc1 | -13.9 |
| CC(=O)CC=CC(O)Cc1ccccc1 + 1,3-butadiene (C=CC=C) → CC(=O)CC1CC=CCC1C(O)Cc1ccccc1 | -38.3 |
| CC(=O)CC=CC(O)Cc1ccccc1 + hydroxylamine (NO) → CC(CC=CC(O)Cc1ccccc1)=NO + water (O) | -10.3 |